**Computed reaction enthalpies from bond strengths (isolated molecules, 298.15 K, bond dissociation enthalpies in kJ/mol, from a machine-learned potential, ±2 kJ/mol)**

NCc1ccc(F)cc1 + [H][H] (hydrogen) -> NCc1ccccc1 (aminomethylbenzene) + F (hydrogen fluoride); broken C-F in NCc1ccc(F)cc1 530.1, H-H in [H][H] (hydrogen) 435.4; formed C-H in NCc1ccccc1 (aminomethylbenzene) 471.9, F-H in F (hydrogen fluoride) 570.3; ΔH 965.5 - 1042.2 = -76.7 kJ/mol

NCc1ccc(S)cc1 + F (hydrogen fluoride) -> NCc1ccc(F)cc1 + S (hydrogen sulfide); broken C-S in NCc1ccc(S)cc1 367.6, F-H in F (hydrogen fluoride) 570.3; formed C-F in NCc1ccc(F)cc1 530.1, S-H in S (hydrogen sulfide) 380.5; ΔH 937.9 - 910.6 = 27.3 kJ/mol